**Computed acidities (isolated molecules, 298.15 K, ±0.5 kcal/mol)**

NC1CC(=O)N(Br)C1:

{"ion_formed": "NC1[CH-]C(=O)N(Br)C1", "atom": "C", "deprotonation_enthalpy_kcal_per_mol": 357.8}
{"ion_formed": "[NH-]C1CC(=O)N(Br)C1", "atom": "N", "deprotonation_enthalpy_kcal_per_mol": 371.9}

C=CC(=O)CS(C)(=O)=O:

{"ion_formed": "C=CC(=O)[CH-]S(C)(=O)=O", "atom": "C", "deprotonation_enthalpy_kcal_per_mol": 337.5}
{"ion_formed": "C=CC(=O)CS([CH2-])(=O)=O", "atom": "C", "deprotonation_enthalpy_kcal_per_mol": 359.6}

CC(=O)ON=CO:

{"ion_formed": "CC(=O)ON=C[O-]", "atom": "O", "deprotonation_enthalpy_kcal_per_mol": 334.9}
{"ion_formed": "[CH2-]C(=O)ON=CO", "atom": "C", "deprotonation_enthalpy_kcal_per_mol": 363.6}

CC(C)C1CCOCN1:

{"ion_formed": "CC(C)C1CCOC[N-]1", "atom": "N", "deprotonation_enthalpy_kcal_per_mol": 380.6}

C#CCCOCC(C)C:

{"ion_formed": "[C-]#CCCOCC(C)C", "atom": "C", "deprotonation_enthalpy_kcal_per_mol": 377.6}

O=C(CF)CCF:

{"ion_formed": "O=C([CH-]CF)CF", "atom": "C", "deprotonation_enthalpy_kcal_per_mol": 349.9}
{"ion_formed": "O=C([CH-]F)CCF", "atom": "C", "deprotonation_enthalpy_kcal_per_mol": 358.8}

C=COCCC(C)=O:

{"ion_formed": "C=COC[CH-]C(C)=O", "atom": "C", "deprotonation_enthalpy_kcal_per_mol": 355.8}
{"ion_formed": "C=COCCC([CH2-])=O", "atom": "C", "deprotonation_enthalpy_kcal_per_mol": 362.7}